# Conformers, calculated (gas phase, atoms numbered as in the SMILES, hydrogens last, machine-learned potential, ±0.4 kJ/mol)

## C[C@H]1N[C@@H]1CC(=O)O

| conformer | shape | energy above the lowest (kJ/mol) |
| --- | --- | --- |
| 1 | N3-C4-C5-C6 -39°; C4-C5-C6-O7 -143°; C5-C6-O8-H17 -10°; hydrogen bond O8-H···N3 1.76 Å | 0.00 |
| 2 | N3-C4-C5-C6 63°; C4-C5-C6-O7 132°; C5-C6-O8-H17 7°; hydrogen bond O8-H···N3 1.88 Å | 2.12 |
| 3 | N3-C4-C5-C6 85°; C4-C5-C6-O7 16°; C5-C6-O8-H17 -178° | 4.17 |
| 4 | N3-C4-C5-C6 -159°; C4-C5-C6-O7 -2°; C5-C6-O8-H17 180° | 4.51 |

17
C[C@H]1N[C@@H]1CC(=O)O conformer 1, 0.00 kJ/mol
C 1.334 1.087 -1.633
C 0.322 0.291 -0.863
N 0.728 -1.000 -0.273
C 0.430 0.153 0.601
C -0.755 0.017 1.525
C -1.986 -0.694 0.979
O -3.099 -0.338 1.258
O -1.764 -1.771 0.220
H 1.485 0.667 -2.627
H 1.002 2.117 -1.749
H 2.292 1.096 -1.113
H -0.671 0.248 -1.294
H 1.726 -1.143 -0.366
H 1.288 0.635 1.053
H -1.083 0.999 1.859
H -0.446 -0.541 2.412
H -0.803 -1.824 0.010

17
C[C@H]1N[C@@H]1CC(=O)O conformer 2, 2.12 kJ/mol
C 1.620 0.311 -1.894
C 0.658 -0.372 -0.969
N 0.963 -0.414 0.470
C -0.170 0.405 -0.027
C -1.527 -0.076 0.416
C -1.718 -0.038 1.924
O -2.682 0.435 2.460
O -0.732 -0.614 2.627
H 2.489 -0.318 -2.085
H 1.966 1.251 -1.462
H 1.145 0.531 -2.849
H 0.236 -1.302 -1.332
H 1.760 0.182 0.664
H -0.021 1.478 -0.021
H -1.654 -1.116 0.104
H -2.319 0.514 -0.037
H -0.014 -0.857 2.011

17
C[C@H]1N[C@@H]1CC(=O)O conformer 3, 4.17 kJ/mol
C -1.764 1.651 1.157
C -0.534 0.795 1.087
N -0.668 -0.670 1.034
C -0.198 0.066 -0.151
C 1.221 -0.209 -0.540
C 1.332 -1.430 -1.412
O 0.423 -1.965 -1.988
O 2.607 -1.859 -1.508
H -2.521 1.288 0.460
H -1.536 2.685 0.900
H -2.190 1.639 2.160
H 0.291 1.111 1.715
H -1.645 -0.913 0.913
H -0.895 0.160 -0.975
H 1.837 -0.354 0.347
H 1.650 0.627 -1.099
H 2.590 -2.622 -2.099

17
C[C@H]1N[C@@H]1CC(=O)O conformer 4, 4.51 kJ/mol
C 0.908 0.749 2.131
C 0.029 0.893 0.924
N 0.424 1.805 -0.165
C 0.454 0.348 -0.376
C -0.540 -0.166 -1.372
C -0.829 -1.628 -1.186
O -0.324 -2.349 -0.365
O -1.747 -2.069 -2.072
H 0.781 1.591 2.810
H 0.671 -0.166 2.671
H 1.957 0.704 1.834
H -1.036 0.922 1.121
H 1.365 2.140 0.012
H 1.424 -0.134 -0.393
H -0.190 -0.018 -2.396
H -1.475 0.389 -1.290
H -1.870 -3.009 -1.887

## C[C@H]1N[C@H]1CCO

| conformer | shape | energy above the lowest (kJ/mol) |
| --- | --- | --- |
| 1 | N3-C4-C5-C6 -4°; C4-C5-C6-O7 -58°; C5-C6-O7-H18 68°; hydrogen bond O7-H···N3 2.10 Å | 0.00 |
| 2 | N3-C4-C5-C6 -78°; C4-C5-C6-O7 -64°; C5-C6-O7-H18 177° | 2.23 |
| 3 | N3-C4-C5-C6 -81°; C4-C5-C6-O7 -63°; C5-C6-O7-H18 -67° | 3.79 |
| 4 | N3-C4-C5-C6 155°; C4-C5-C6-O7 62°; C5-C6-O7-H18 -177° | 4.74 |
| 5 | N3-C4-C5-C6 165°; C4-C5-C6-O7 -64°; C5-C6-O7-H18 179° | 5.95 |

18
C[C@H]1N[C@H]1CCO conformer 1, 0.00 kJ/mol
C -0.654 1.427 1.310
C -1.366 0.356 0.538
N -1.099 0.255 -0.906
C -0.686 -0.845 -0.000
C 0.798 -1.117 0.150
C 1.701 -0.267 -0.735
O 1.399 -0.418 -2.106
H 0.371 1.545 0.970
H -1.161 2.383 1.191
H -0.638 1.179 2.371
H -2.400 0.208 0.828
H -1.947 -0.002 -1.396
H -1.302 -1.734 -0.046
H 0.980 -2.162 -0.105
H 1.095 -0.987 1.195
H 1.647 0.786 -0.451
H 2.733 -0.589 -0.604
H 0.527 -0.019 -2.205

18
C[C@H]1N[C@H]1CCO conformer 2, 2.23 kJ/mol
C -2.445 -0.042 0.417
C -1.175 -0.292 1.175
N -0.299 -1.364 0.668
C 0.174 0.034 0.660
C 0.430 0.629 -0.695
C 1.751 0.160 -1.263
O 2.786 0.641 -0.410
H -2.293 -0.166 -0.652
H -3.214 -0.749 0.726
H -2.816 0.967 0.603
H -1.277 -0.235 2.253
H 0.119 -1.867 1.440
H 0.916 0.294 1.404
H 0.440 1.719 -0.627
H -0.362 0.341 -1.386
H 1.759 -0.933 -1.302
H 1.881 0.546 -2.277
H 3.625 0.316 -0.737

18
C[C@H]1N[C@H]1CCO conformer 3, 3.79 kJ/mol
C 2.065 0.893 0.969
C 0.714 0.443 1.444
N -0.450 1.205 0.958
C -0.290 -0.210 0.574
C -0.086 -0.463 -0.893
C -1.406 -0.453 -1.645
O -2.286 -1.485 -1.215
H 2.028 1.220 -0.067
H 2.416 1.732 1.569
H 2.792 0.085 1.055
H 0.683 0.141 2.485
H -1.144 1.290 1.690
H -0.952 -0.916 1.059
H 0.414 -1.425 -1.042
H 0.558 0.309 -1.315
H -1.928 0.481 -1.447
H -1.231 -0.522 -2.721
H -1.898 -2.326 -1.459

18
C[C@H]1N[C@H]1CCO conformer 4, 4.74 kJ/mol
C -0.563 -0.024 -2.034
C -0.705 0.984 -0.930
N -1.875 0.835 -0.048
C -0.521 0.665 0.505
C -0.160 -0.707 1.001
C 1.334 -0.943 0.982
O 1.936 -0.007 1.871
H 0.473 -0.098 -2.365
H -0.899 -1.006 -1.711
H -1.172 0.268 -2.890
H -0.446 1.998 -1.212
H -2.242 1.744 0.205
H -0.141 1.473 1.118
H -0.525 -0.829 2.023
H -0.653 -1.462 0.392
H 1.556 -1.966 1.297
H 1.717 -0.805 -0.034
H 2.886 -0.119 1.831

## C[C@H]1N[C@@H]1CCO

| conformer | shape | energy above the lowest (kJ/mol) |
| --- | --- | --- |
| 1 | N3-C4-C5-C6 -29°; C4-C5-C6-O7 67°; C5-C6-O7-H18 -55°; hydrogen bond O7-H···N3 1.99 Å | 0.00 |
| 2 | N3-C4-C5-C6 63°; C4-C5-C6-O7 -70°; C5-C6-O7-H18 37°; hydrogen bond O7-H···N3 2.02 Å | 2.05 |
| 3 | N3-C4-C5-C6 78°; C4-C5-C6-O7 63°; C5-C6-O7-H18 -174° | 10.08 |
| 4 | N3-C4-C5-C6 -162°; C4-C5-C6-O7 65°; C5-C6-O7-H18 -56° | 12.12 |
| 5 | N3-C4-C5-C6 -156°; C4-C5-C6-O7 -63°; C5-C6-O7-H18 179° | 13.02 |

18
C[C@H]1N[C@@H]1CCO conformer 1, 0.00 kJ/mol
C -0.305 1.109 2.240
C -0.393 0.606 0.829
N 0.560 1.115 -0.173
C 0.647 -0.291 0.288
C 0.383 -1.369 -0.734
C -0.573 -0.964 -1.848
O -0.028 0.027 -2.693
H -0.824 0.438 2.925
H -0.755 2.097 2.331
H 0.736 1.176 2.557
H -1.396 0.509 0.434
H 1.267 1.678 0.286
H 1.459 -0.507 0.974
H -0.014 -2.248 -0.219
H 1.329 -1.661 -1.194
H -1.530 -0.635 -1.428
H -0.781 -1.831 -2.473
H 0.219 0.752 -2.102

18
C[C@H]1N[C@@H]1CCO conformer 2, 2.05 kJ/mol
C -2.291 1.325 0.253
C -0.814 1.097 0.125
N -0.125 0.296 1.151
C -0.277 -0.230 -0.231
C 1.007 -0.410 -0.996
C 1.920 -1.432 -0.335
O 2.453 -0.951 0.883
H -2.713 1.668 -0.691
H -2.504 2.078 1.012
H -2.798 0.401 0.535
H -0.232 1.955 -0.189
H -0.820 -0.133 1.753
H -1.009 -1.023 -0.351
H 1.539 0.541 -1.052
H 0.775 -0.723 -2.016
H 2.765 -1.658 -0.984
H 1.369 -2.368 -0.175
H 1.754 -0.433 1.305

18
C[C@H]1N[C@@H]1CCO conformer 3, 10.08 kJ/mol
C -0.982 -1.237 2.235
C -0.141 -1.182 0.993
N -0.800 -1.136 -0.325
C -0.074 0.047 0.182
C 1.153 0.422 -0.598
C 0.804 1.151 -1.876
O 0.166 2.373 -1.515
H -0.392 -0.984 3.116
H -1.399 -2.233 2.383
H -1.807 -0.526 2.167
H 0.735 -1.819 0.994
H -1.796 -1.003 -0.186
H -0.681 0.878 0.518
H 1.702 -0.486 -0.851
H 1.803 1.055 0.010
H 0.136 0.528 -2.476
H 1.710 1.350 -2.454
H -0.137 2.803 -2.315

18
C[C@H]1N[C@@H]1CCO conformer 4, 12.12 kJ/mol
C 1.613 1.586 -0.848
C 0.473 0.619 -0.972
N 0.794 -0.668 -1.610
C 0.422 -0.637 -0.187
C -0.890 -1.223 0.257
C -1.305 -0.722 1.630
O -1.569 0.671 1.645
H 2.527 1.048 -0.601
H 1.422 2.327 -0.070
H 1.776 2.114 -1.787
H -0.491 1.050 -1.222
H -0.003 -0.989 -2.149
H 1.262 -0.841 0.469
H -1.667 -0.965 -0.467
H -0.813 -2.313 0.286
H -2.230 -1.201 1.943
H -0.535 -0.976 2.366
H -0.786 1.119 1.317

## C[C@H]1N[C@@H]1Cc1ccccc1

| conformer | shape | energy above the lowest (kJ/mol) |
| --- | --- | --- |
| 1 | N3-C4-C5-C6 -41°; C4-C5-C6-C7 -90° | 0.00 |
| 2 | N3-C4-C5-C6 82°; C4-C5-C6-C7 105° | 0.50 |
| 3 | N3-C4-C5-C6 -158°; C4-C5-C6-C7 -90° | 1.99 |
| 4 | N3-C4-C5-C6 -158°; C4-C5-C6-C7 -81° | 2.18 |
| 5 | N3-C4-C5-C6 82°; C4-C5-C6-C7 100° | 5.82 |

## C[C@H]1N[C@@H]1c1ccc(C(F)(F)F)cc1

| conformer | shape | energy above the lowest (kJ/mol) |
| --- | --- | --- |
| 1 | N3-C4-C5-C6 168°; C7-C8-C9-F10 -60° | 0.00 |
| 2 | N3-C4-C5-C6 -123°; C7-C8-C9-F10 31° | 9.45 |

## C[C@H]1N[C@H]1c1ccc([N+](=O)[O-])cc1

| conformer | shape | energy above the lowest (kJ/mol) |
| --- | --- | --- |
| 1 | N3-C4-C5-C6 177°; C7-C8-N9-O10 -1° | 0.00 |
| 2 | N3-C4-C5-C6 -23°; C7-C8-N9-O10 179° | 12.10 |